Electron affinities of radicals (calculated, isolated molecules, 298.15 K, ±2 kJ/mol)

| radical | anion | electron affinity (kJ/mol) |
| --- | --- | --- |
| C[C]1C(=O)OCC1CF | C[C-]1C(=O)OCC1CF | 182.4 |
| [O]C(=O)c1cccc(C2CC2)n1 | O=C([O-])c1cccc(C2CC2)n1 | 341.2 |